Computed reaction enthalpies from bond strengths (isolated molecules, 298.15 K, bond dissociation enthalpies in kcal/mol, from a machine-learned potential, ±0.4 kcal/mol)

O=CCCC=O + ammonia (N) → formamide (NC=O) + propanal (CCC=O): ΔH -9.5 kcal/mol
  broken: C-C in O=CCCC=O 84.4, N-H in ammonia (N) 107.2
  formed: C-N in formamide (NC=O) 99.4, C-H in propanal (CCC=O) 101.7